Computed reaction energies (isolated molecules, 298.15 K, ±0.7 kcal/mol):

| reaction | ΔH (kcal/mol) |
| --- | --- |
| CCC(=O)N(C)CS + O -> CCC(=O)O + CNCS | 5.1 |
| CCC(=O)N(C)CS + ClCl -> CC(Cl)C(=O)N(C)CS + Cl | -27.8 |
| CCC(=O)N(C)Cc1ccc(C#N)cc1 + O -> CCC(=O)N(C)Cc1ccc(C(N)=O)cc1 | -17.4 |
| CCC(=O)N(C)Cc1ccc(C#N)cc1 + O -> CCC(=O)O + CNCc1ccc(C#N)cc1 | 5.4 |
| CCC(=O)N(C)Cc1ccccc1 + ClCl -> CCC(=O)N(C)Cc1ccccc1Cl + Cl | -29.9 |
| CCC(=O)N(C)Cc1ccccc1 + ClCl -> CCC(=O)N(C)Cc1cccc(Cl)c1 + Cl | -29.6 |
| CCCC(=O)N(C)CC#N + ClCl -> CC(Cl)CC(=O)N(C)CC#N + Cl | -31.3 |
| CCCC(=O)N(C)CC#N + O -> CCCC(=O)N(C)CC(N)=O | -22.5 |